**Tautomers (computed, isolated molecules, 298.15 K, ±3 kJ/mol)**

tautomer A: tautomer B; ΔH (A to B) (kJ/mol); ΔG (A to B) (kJ/mol)
CC(=O)NCOC(=O)c1cccc(C)c1: C=C(O)NCOC(=O)c1cccc(C)c1; 102.1; 108.0
CC(=O)NCOC(=O)c1cccc(C)c1: CC(O)=NCOC(=O)c1cccc(C)c1; 54.3; 59.2
CC(=O)NCOC(=O)c1cccc(C2CC2)c1: C=C(O)NCOC(=O)c1cccc(C2CC2)c1; 109.7; 114.3
CC(=O)NCOC(=O)c1cccc(C2CC2)c1: CC(O)=NCOC(=O)c1cccc(C2CC2)c1; 58.8; 63.1
CC(=O)NCOC(=O)c1cccc(Cl)c1: CC(O)=NCOC(=O)c1cccc(Cl)c1; 55.3; 60.2
CC(=O)NCOC(=O)c1cccc(Cl)c1: C=C(O)NCOC(=O)c1cccc(Cl)c1; 102.3; 108.1
CC(=O)NCOC(=O)c1cccc(F)c1: CC(O)=NCOC(=O)c1cccc(F)c1; 55.3; 60.4
CC(=O)NCOC(=O)c1cccc(F)c1: C=C(O)NCOC(=O)c1cccc(F)c1; 106.3; 108.2